# Deprotonation enthalpies (computed, gas phase, 298.15 K, machine-learned potential, ±0.5 kcal/mol)

## N#CC(O)(Cc1ccc(F)cc1)B(O)O

ion formed: atom, deprotonation enthalpy (kcal/mol)
N#CC(O)(Cc1ccc(F)cc1)B([O-])O: O, 335.2
N#CC([O-])(Cc1ccc(F)cc1)B(O)O: O, 340.4

## CP(CF)NC1CCCC1

CP(CF)[N-]C1CCCC1: N, 366.5

## CC(=O)OC(=O)CC1CCC1

CC(=O)OC(=O)[CH-]C1CCC1: C, 350.8
[CH2-]C(=O)OC(=O)CC1CCC1: C, 353.2